Enthalpies of isomers of C7H14O3S3, computed (gas phase, 298.15 K, from a machine-learned potential, ±0.01 eV)

| isomer | ΔH relative to the lowest isomer listed (eV) |
| --- | --- |
| CO[C@]1(C)CSCS[C@H]1S(C)(=O)=O | 0.025 |
| CO[C@]1(C)CSCS[C@@H]1S(C)(=O)=O | 0.000 |